## Enthalpies of homolysis of O=[N+]([O-])OCCBr (computed, gas phase, 298.15 K, some bonds left out, machine-learned potential, ±0.4 kcal/mol)

bond  radicals formed                             enthalpy of homolysis (kcal/mol)
C-O   [O][N+](=O)[O-] + [CH2]CBr                  79.2
C-C   [CH2]O[N+](=O)[O-] + [CH2]Br                88.7
C-Br  [CH2]CO[N+](=O)[O-] + [Br] (bromine atom)   70.0
C-H   O=[N+]([O-])OC[CH]Br + [H] (hydrogen atom)  98.7
N-O   O=[N+][O-] + [O]CCBr                        40.2